## Computed conformers of O=C[C@H]1CC[C@H](C=O)C1=O (gas phase, atoms numbered as in the SMILES, hydrogens last, machine-learned potential, ±0.1 kcal/mol)

{"conformer": "1", "shape": "O1-C2-C3-C4 2°; C5-C6-C7-O8 1°", "delta_e_kcal_per_mol": 0.00}
{"conformer": "2", "shape": "O1-C2-C3-C4 6°; C5-C6-C7-O8 6°", "delta_e_kcal_per_mol": 0.73}
{"conformer": "3", "shape": "O1-C2-C3-C4 3°; C5-C6-C7-O8 -96°", "delta_e_kcal_per_mol": 1.68}